Calculated positions (pm) and forces (nN, ±0.014), distorted molecules. Atoms in the order of the SMILES, hydrogens last

CSc1cc(-c2ccncc2)n[nH]1:

Energy above the relaxed shape: 159 zJ

C1: at (34.3, -237.0, -369.1); force (3.805, -3.625, 2.257)
S2: at (182.4, -139.4, -315.7); force (-1.254, 0.250, 1.069)
C3: at (127.1, -89.6, -152.9); force (0.824, -0.084, -2.190)
C4: at (50.4, 16.7, -111.9); force (-0.660, -0.551, 2.465)
C5: at (39.4, 2.1, 31.1); force (3.413, -1.986, -0.283)
C6: at (-23.6, 87.8, 132.5); force (0.079, -2.494, -2.487)
C7: at (-102.1, 190.0, 86.1); force (-1.795, 2.462, 3.155)
C8: at (-169.1, 264.2, 183.2); force (-2.740, 3.395, 0.418)
N9: at (-168.9, 236.6, 315.1); force (-1.066, 2.874, -2.005)
C10: at (-94.8, 137.9, 351.3); force (1.798, -3.493, 5.262)
C11: at (-22.2, 56.2, 266.7); force (1.714, -1.761, 0.726)
N12: at (116.3, -103.4, 73.4); force (-0.804, 0.687, -2.920)
N13: at (166.9, -156.8, -44.2); force (-5.324, 6.935, 2.876)
H14: at (-50.3, -173.8, -372.0); force (-1.489, 0.412, -0.093)
H15: at (30.4, -329.7, -298.3); force (-0.798, 2.982, -1.913)
H16: at (67.6, -276.8, -465.3); force (-0.778, 0.423, -0.082)
H17: at (6.7, 92.3, -172.2); force (-0.304, 0.450, -0.638)
H18: at (-121.4, 215.0, -13.9); force (0.423, 0.145, -1.990)
H19: at (-233.4, 359.2, 163.8); force (1.946, -3.129, -0.480)
H20: at (-91.3, 117.6, 464.0); force (-0.159, 0.259, -2.703)
H21: at (35.1, -33.7, 302.6); force (-1.082, 2.031, -0.600)
H22: at (218.2, -233.5, -37.3); force (4.248, -6.182, 0.158)

N=C(O)CC1CCC1:

Energy above the relaxed shape: 81 zJ

N1: at (270.3, -131.1, 37.6); force (0.112, -0.945, -1.513)
C2: at (169.9, -85.5, 99.7); force (0.105, -0.503, -0.659)
O3: at (192.6, -8.3, 207.2); force (-0.983, 0.471, 0.666)
C4: at (23.9, -106.4, 66.5); force (0.846, 1.792, 3.669)
C5: at (-41.5, 22.0, 23.5); force (0.246, 1.324, 4.443)
C6: at (-7.3, 84.3, -104.8); force (3.661, 2.749, -5.116)
C7: at (-153.9, 133.1, -125.8); force (1.150, -5.188, 0.518)
C8: at (-185.0, 16.9, -20.4); force (-4.104, 3.104, 1.448)
H9: at (241.1, -187.4, -44.1); force (0.318, 0.682, 1.109)
H10: at (287.9, -0.2, 218.0); force (0.086, -0.183, -0.268)
H11: at (-25.1, -142.1, 159.6); force (0.246, 0.142, -0.891)
H12: at (16.2, -179.6, -7.5); force (-0.231, -1.941, -1.943)
H13: at (-28.2, 99.5, 106.1); force (-0.438, -1.572, -1.395)
H14: at (23.6, 5.6, -180.2); force (-0.829, 1.318, 0.966)
H15: at (73.0, 166.4, -111.3); force (-1.566, -2.041, 0.508)
H16: at (-171.7, 228.0, -87.6); force (-0.393, 2.641, 1.255)
H17: at (-197.8, 121.9, -223.4); force (-0.109, 0.001, -0.505)
H18: at (-268.0, 40.9, 55.8); force (2.069, -0.810, -1.598)
H19: at (-210.1, -74.5, -69.5); force (-0.187, -1.041, -0.691)